Relaxed molecules: calculated positions (bohr); atoms in no particular order

| atom | x (bohr) | y (bohr) | z (bohr) |
| --- | --- | --- | --- |
| C1 | -0.875 | 3.186 | 3.029 |
| O2 | 2.434 | -4.313 | -3.711 |
| O3 | -0.894 | -5.859 | 2.916 |
| H4 | 2.360 | -9.288 | 0.118 |
| H5 | -1.569 | 2.871 | 4.923 |
| H6 | -2.589 | -8.950 | -1.810 |
| H7 | 2.203 | 0.044 | -4.499 |
| H8 | -0.195 | -0.713 | 2.237 |
| H9 | 0.419 | 10.587 | 2.433 |
| H10 | -2.714 | 10.266 | 1.241 |
| C11 | -0.773 | 5.672 | 2.118 |
| C12 | 0.783 | 1.657 | -0.931 |
| N13 | 1.619 | -2.663 | -1.777 |
| C14 | 2.082 | -7.263 | -0.142 |
| C15 | 0.103 | 6.147 | -0.313 |
| C16 | -0.565 | -6.598 | 0.781 |
| C17 | -2.702 | -7.042 | -1.038 |
| H18 | 1.553 | 4.496 | -3.712 |
| C19 | 0.872 | 4.127 | -1.818 |
| C20 | 1.605 | -0.387 | -2.580 |
| H21 | -4.497 | -6.757 | -0.090 |
| H22 | -2.538 | -5.734 | -2.623 |
| C23 | -0.108 | 1.203 | 1.528 |
| H24 | -2.213 | 11.143 | 4.445 |
| H25 | 3.423 | -6.235 | 1.026 |
| O26 | -1.570 | 7.473 | 3.747 |
| H27 | 0.197 | 8.044 | -1.054 |
| O28 | 3.083 | -8.350 | -4.438 |
| C29 | 2.568 | -6.769 | -2.906 |
| C30 | -1.505 | 10.008 | 2.892 |

SMILES: COc1ccc(/C=N/OC(=O)CC(C)=O)cc1


| atom | x (bohr) | y (bohr) | z (bohr) |
| --- | --- | --- | --- |
| H1 | 4.448 | -5.764 | -1.956 |
| C2 | 0.559 | -1.063 | 0.156 |
| C3 | 4.970 | 0.097 | 0.598 |
| C4 | -3.199 | 1.686 | 0.988 |
| H5 | -3.389 | -2.139 | 0.068 |
| O6 | 8.862 | -4.875 | -1.661 |
| O7 | 9.863 | -1.225 | -0.106 |
| H8 | 6.428 | 1.405 | 1.163 |
| H9 | -0.110 | -4.738 | -1.422 |
| H10 | -5.942 | 5.893 | -0.405 |
| H11 | -6.977 | 0.340 | 0.912 |
| H12 | -6.420 | 2.754 | 3.116 |
| C13 | -6.916 | 4.100 | -0.681 |
| H14 | 1.907 | 2.443 | 1.731 |
| H15 | -2.005 | 3.327 | 1.290 |
| C16 | 2.432 | 0.656 | 0.895 |
| C17 | 1.315 | -3.384 | -0.860 |
| H18 | -6.576 | 3.487 | -2.616 |
| C19 | 3.849 | -3.981 | -1.168 |
| N20 | 8.322 | -2.819 | -0.759 |
| C21 | -2.150 | -0.540 | 0.411 |
| C22 | 5.639 | -2.219 | -0.437 |
| H23 | -8.934 | 4.433 | -0.454 |
| C24 | -5.981 | 2.121 | 1.199 |

SMILES: CC/C=C/c1ccc([N+](=O)[O-])cc1